**Geometry, calculated (isolated molecules, Å, at the energy minimum)**

21
C8H9NO2Si
H 1.22 0.74 4.70
H 0.91 -1.38 0.07
H -1.77 1.90 -0.63
C -1.73 0.37 -2.14
C 0.18 -0.86 -0.53
Si 1.40 1.59 3.51
O -0.02 -3.19 -3.19
H -2.48 0.86 -2.75
H 1.57 -0.24 1.73
H 2.81 2.05 3.48
C 0.02 1.03 1.13
C -0.23 -1.42 -1.72
O 1.17 -3.22 -1.38
C -1.18 -0.83 -2.54
H -1.47 -1.32 -3.46
C -1.34 0.96 -0.94
N 0.35 -2.71 -2.13
C 1.00 0.65 1.97
H 0.50 2.76 3.59
H -0.55 1.92 1.36
C -0.37 0.36 -0.12

Structure: O=[N+]([O-])c1cccc(/C=C/[SiH3])c1

28
C14H10FNO2
C 0.01 3.25 0.37
H 2.91 -1.23 -1.62
F 2.36 -2.77 -3.61
C 1.53 -2.55 -2.58
C -0.10 2.80 1.68
C -0.55 1.53 2.00
C -0.79 1.09 -0.35
H -0.62 1.24 3.04
C 1.94 -1.69 -1.57
H 0.03 -3.87 -3.34
N 0.26 3.71 2.77
O 0.14 3.31 3.92
H -1.50 -3.46 -1.42
H -0.29 2.70 -1.67
H -2.02 -0.76 2.18
O 0.67 4.82 2.47
C -0.35 2.37 -0.64
C 0.31 -3.19 -2.55
C -0.88 0.64 0.98
C -0.18 -2.07 -0.45
H -1.08 0.42 -1.15
C -0.54 -2.96 -1.47
C 1.08 -1.46 -0.50
H -1.61 -2.74 1.04
H 1.39 -0.80 0.29
C -1.37 -0.71 1.32
C -1.10 -1.86 0.68
H 0.36 4.25 0.18

Structure: O=[N+]([O-])c1cccc(/C=C\c2ccc(F)cc2)c1

29
C13H12BNO2
H 1.19 0.98 -3.75
C -1.77 1.92 -0.35
O -3.99 3.64 0.48
H -4.73 4.11 0.86
N 3.01 -3.67 1.52
C 1.49 -0.26 -2.03
C -0.65 1.15 -0.90
H 4.75 -3.05 0.63
H -0.05 -2.37 1.01
O -4.26 2.42 2.45
H 1.15 -4.10 2.28
C 0.00 0.14 -0.18
C 1.73 -1.63 0.04
H -3.93 1.68 2.97
C 0.86 0.75 -2.75
C 1.69 -3.45 1.61
C 1.06 -0.57 -0.73
B -3.59 2.61 1.28
H -2.13 2.73 -0.97
C 3.11 -1.86 -0.06
C -0.20 1.45 -2.19
H -2.07 0.90 1.46
C 3.69 -2.87 0.69
H 2.30 -0.81 -2.48
H -0.31 -0.08 0.83
H -0.69 2.23 -2.75
C -2.40 1.71 0.82
C 1.02 -2.46 0.90
H 3.72 -1.24 -0.69

Structure: OB(O)/C=C/c1cccc(-c2ccncc2)c1

30
C12H15BO2
C 2.68 2.75 -0.72
C -2.97 -3.51 1.29
H 3.20 3.65 -1.01
H -4.05 -3.48 1.28
H -1.13 3.98 -2.82
C 2.74 0.61 0.37
H -1.87 -3.83 -0.67
C 1.41 0.37 0.03
C -0.55 -1.12 0.51
C 3.38 1.79 0.00
C -2.21 -3.07 0.02
C 0.77 -0.88 0.46
H -2.77 -2.31 -0.52
H -0.29 1.17 -1.02
H 1.91 4.98 -1.98
O 1.02 4.81 -2.29
H -2.78 -1.46 2.03
C 0.73 1.35 -0.71
B 0.54 3.59 -1.93
H 4.41 1.96 0.28
H -2.64 -4.50 1.62
C 1.35 2.54 -1.09
H 3.28 -0.14 0.94
O -0.73 3.27 -2.32
C -1.15 -2.41 0.94
H -1.25 -0.34 0.22
H -0.37 -3.13 1.18
H -1.89 -2.59 3.07
C -2.22 -2.40 2.05
H 1.45 -1.67 0.78

Structure: OB(O)c1cccc(/C=C/C2CCC2)c1

30
C12H15BO2
H 2.18 -0.09 -2.18
B 2.79 1.45 -1.14
H -3.23 -1.22 -0.68
C -0.96 1.32 -0.09
H -0.50 -1.10 1.66
H 4.65 1.93 -1.31
C -1.60 -3.17 0.37
H 0.50 -3.77 0.52
C -0.24 -3.21 1.09
C 1.32 2.89 0.39
C -2.17 0.52 -0.34
C 0.10 3.22 0.98
H -1.86 -3.99 -0.28
H -3.09 1.09 -0.41
C -2.24 -0.81 -0.46
C 1.42 1.79 -0.47
H 0.30 0.18 -1.37
H 0.03 4.08 1.64
H -1.97 2.71 1.19
C -0.10 -1.69 0.83
H 0.88 -1.30 0.57
H -0.22 -3.55 2.12
C -1.03 2.45 0.74
O 2.97 0.41 -2.01
O 3.86 2.22 -0.84
H -2.41 -2.99 1.08
H 2.19 3.49 0.58
H -0.68 -2.05 -1.24
C -1.17 -1.83 -0.29
C 0.27 1.03 -0.69

Structure: OB(O)c1cccc(/C=C\C2CCC2)c1

25
C10H11BO3
C -3.13 -1.28 1.40
C -4.45 -0.70 1.12
O 0.60 1.88 -2.95
O 2.93 1.99 -3.04
C 2.96 -0.22 0.85
C 0.60 0.34 -0.50
H -2.07 -0.38 -0.26
C -1.92 -0.79 0.72
H -0.31 0.57 -1.03
H -5.21 -0.72 1.89
H 1.72 -1.20 2.30
B 1.80 1.57 -2.39
H -2.98 -1.74 2.37
C 1.81 0.78 -1.04
C 1.75 -0.65 1.37
H 3.88 -0.43 1.38
H 3.95 0.81 -0.72
H -4.52 0.11 0.40
C 2.99 0.49 -0.34
H 3.74 1.73 -2.61
C -0.71 -0.86 1.28
C 0.55 -0.38 0.70
O -4.09 -1.97 0.58
H -0.62 -1.31 2.27
H 0.71 2.36 -3.77

Structure: OB(O)c1cccc(/C=C/[C@H]2CO2)c1